**Calculated conformers (gas phase, atoms numbered as in the SMILES, hydrogens last, from a machine-learned potential, ±0.1 kcal/mol)**

OC[C@]12C[C@@H]1NC[C@](S)(/C=C/c1ccnnc1)C2:

conformer	shape	ΔE (kcal/mol)
1	H19-O1-C2-C3 48°; O1-C2-C3-C4 39°; C7-C8-S9-H28 -63°; C7-C8-C10-C11 4°; C10-C11-C12-C13 -16°; hydrogen bond O1-H···N6 1.99 Å	0.00
2	H19-O1-C2-C3 47°; O1-C2-C3-C4 40°; C7-C8-S9-H28 -64°; C7-C8-C10-C11 5°; C10-C11-C12-C13 165°; hydrogen bond O1-H···N6 1.98 Å	0.05
3	H19-O1-C2-C3 49°; O1-C2-C3-C4 39°; C7-C8-S9-H28 -174°; C7-C8-C10-C11 -129°; C10-C11-C12-C13 -156°; hydrogen bond O1-H···N6 1.99 Å	1.24
4	H19-O1-C2-C3 48°; O1-C2-C3-C4 40°; C7-C8-S9-H28 50°; C7-C8-C10-C11 -160°; C10-C11-C12-C13 160°; hydrogen bond O1-H···N6 2.00 Å	2.85
5	H19-O1-C2-C3 51°; O1-C2-C3-C4 -81°; C7-C8-S9-H28 -64°; C7-C8-C10-C11 5°; C10-C11-C12-C13 -174°	3.05

C=C[C@H](OC/C=C\[SiH3])c1ccc(C#N)cc1:

conformer	shape	ΔE (kcal/mol)
1	C1-C2-C3-O4 132°; C2-C3-O4-C5 165°; C3-O4-C5-C6 176°; O4-C5-C6-C7 -4°; C2-C3-C9-C10 -99°	0.00
2	C1-C2-C3-O4 2°; C2-C3-O4-C5 180°; C3-O4-C5-C6 -59°; O4-C5-C6-C7 127°; C2-C3-C9-C10 -105°	0.32
3	C1-C2-C3-O4 -124°; C2-C3-O4-C5 62°; C3-O4-C5-C6 75°; O4-C5-C6-C7 30°; C2-C3-C9-C10 99°	0.49
4	C1-C2-C3-O4 -122°; C2-C3-O4-C5 62°; C3-O4-C5-C6 159°; O4-C5-C6-C7 -20°; C2-C3-C9-C10 89°	0.63
5	C1-C2-C3-O4 1°; C2-C3-O4-C5 170°; C3-O4-C5-C6 179°; O4-C5-C6-C7 -127°; C2-C3-C9-C10 -99°	1.61